Computed positions (Å) and forces (meV/Å, ±9), distorted molecules. Atoms in the order of the SMILES, hydrogens last

## COC/C(O)=C\Cc1ccccc1

Energy above the relaxed shape: 11761 meV

27
positions, forces
C -1.419 -0.671 2.893 3021 6086 -5721
O -1.599 0.856 3.072 -3200 -6142 4527
C -0.981 1.564 2.252 4192 6467 -6512
C -1.706 1.683 0.790 24510 -1070 -3513
O -2.794 1.504 0.746 -20861 -1702 -2701
C -0.951 1.426 -0.451 474 -764 3004
C 0.611 1.268 -0.395 -1685 5552 -6354
C 1.245 0.226 -1.173 -2486 1723 -3868
C 1.140 -0.121 -2.529 80 4762 -4530
C 1.328 -1.305 -3.231 4237 -2868 1615
C 1.952 -2.418 -2.437 -5164 6543 3019
C 1.596 -2.117 -1.054 4437 -8379 -1305
C 1.407 -0.886 -0.619 -1757 -6106 11135
H -1.735 -0.830 1.877 -79 -601 -265
H -1.966 -1.014 3.560 -5147 -3304 5752
H -0.422 -0.944 3.042 1689 -99 88
H 0.184 1.361 2.110 -2426 479 341
H -1.177 2.673 2.460 946 -1123 878
H -3.188 1.291 1.531 -1962 -601 3400
H -1.380 1.137 -1.480 264 838 1958
H 1.194 1.477 0.432 502 610 1807
H 0.806 2.204 -1.310 273 -1457 2799
H 1.064 0.801 -3.242 -418 -1501 1109
H 1.632 -1.450 -4.270 -1144 1064 -138
H 2.178 -3.353 -2.710 924 -3111 -1368
H 1.870 -3.227 -0.307 -1170 3905 -1767
H 0.851 -1.038 0.740 1950 800 -3390

## N#CCC[C@@H](O)[C@@H](O)CO

Energy above the relaxed shape: 561 meV

21
positions, forces
N -3.029 -0.231 3.318 164 13 109
C -2.402 -0.675 2.454 -125 -473 -1361
C -1.662 -1.228 1.261 5430 1442 7631
C -0.482 -0.224 0.961 -913 -462 -707
C 0.319 -0.769 -0.210 138 77 -10
O -0.497 -0.965 -1.358 -24 28 -9
C 1.537 0.088 -0.564 4 -28 -27
O 2.170 -0.448 -1.706 30 6 -3
C 1.217 1.559 -0.755 11 13 37
O 0.106 1.680 -1.644 -9 17 -22
H -2.226 -1.407 0.507 -3653 -1113 -4855
H -1.154 -2.152 1.683 -823 710 -884
H -0.930 0.732 0.686 85 61 -26
H 0.181 -0.045 1.811 -299 -275 139
H 0.692 -1.766 0.040 -13 22 2
H -0.738 -0.085 -1.674 11 -18 4
H 2.256 0.022 0.256 -2 4 -6
H 1.466 -0.767 -2.281 -13 -5 -1
H 2.099 2.045 -1.172 4 1 -4
H 0.981 2.018 0.209 -6 -2 -7
H 0.023 2.592 -1.923 1 -18 4

## CN(C)NC(=O)Nc1ccc(N)cc1

Energy above the relaxed shape: 2199 meV

28
positions, forces
C -3.500 0.734 -0.578 3623 3766 1182
N -2.898 -0.297 0.242 561 -157 127
C -3.879 -0.919 1.059 -2295 -1345 1037
N -2.250 -1.290 -0.558 -2707 231 -189
C -0.914 -1.170 -0.850 815 2941 1351
O -0.428 -1.664 -1.795 1016 -2638 -3184
N -0.169 -0.297 -0.058 -9737 -1278 1743
C 1.077 -0.053 -0.013 6199 4478 2976
C 1.552 0.923 0.989 776 -3597 -4127
C 2.875 1.238 1.030 1079 2073 2383
C 3.824 0.728 0.193 -2016 -3188 -2918
N 5.121 1.074 0.177 3821 -545 -849
C 3.345 -0.218 -0.801 2925 2173 1313
C 2.036 -0.475 -0.874 -2145 -4144 -3399
H -3.935 1.611 0.033 709 -1611 -566
H -4.219 0.434 -1.235 -2059 -1282 -1837
H -2.618 1.211 -1.169 -1612 -727 761
H -4.784 -1.366 0.496 1401 289 281
H -3.477 -1.703 1.735 -6 513 -721
H -4.386 -0.191 1.703 473 186 -103
H -2.885 -1.546 -1.362 1600 24 900
H -0.846 0.110 0.655 1605 -429 -976
H 0.891 1.270 1.649 -2416 1520 2576
H 3.232 1.953 1.831 -511 -760 -942
H 5.480 1.333 1.052 283 773 1299
H 5.841 0.380 -0.178 -1866 1002 208
H 4.068 -0.629 -1.520 -484 126 374
H 1.653 -1.251 -1.652 967 1604 1302

## N#CCC(=O)OC(=O)CC#N

Energy above the relaxed shape: 1236 meV

15
positions, forces
N -0.138 1.169 2.296 -13 -8 2
C 0.767 0.630 1.821 22 5 6
C 1.874 -0.038 1.144 -10 21 -25
C 1.865 0.197 -0.358 -402 156 -214
O 2.846 0.259 -1.021 149 -22 14
O 0.622 0.435 -0.934 1071 1116 -363
C -0.411 -0.402 -0.612 -3004 16567 -7599
O -0.278 -1.348 -0.178 2436 -18395 8413
C -1.714 0.263 -0.976 -211 555 -247
C -2.840 -0.661 -0.936 -47 -11 -5
N -3.749 -1.374 -0.919 80 24 7
H 2.827 0.322 1.519 10 -17 20
H 1.808 -1.110 1.320 15 -24 27
H -1.870 1.072 -0.260 -32 -1 -32
H -1.626 0.713 -1.963 -67 34 -4

## CO/C(CC(F)(F)F)=N/CCO

Energy above the relaxed shape: 405 meV

22
positions, forces
C -1.320 2.088 1.245 5 -1 -8
O -0.272 1.214 1.661 107 -68 -57
C 0.166 0.346 0.731 -226 -50 87
C 1.231 -0.540 1.326 891 472 -846
C 0.766 -1.854 1.768 -3887 390 3978
F -0.240 -1.634 2.814 1415 -7 -1479
F 0.096 -2.565 0.903 393 -466 -1049
F 1.651 -2.578 2.395 1049 -485 -426
N -0.303 0.346 -0.443 52 -33 -30
C 0.158 -0.589 -1.453 -55 -10 22
C 0.093 0.109 -2.798 -13 15 2
O -1.211 0.586 -3.056 12 -12 10
H -1.550 2.695 2.113 4 -5 -3
H -0.989 2.710 0.416 0 8 1
H -2.190 1.516 0.933 10 -6 9
H 1.986 -0.796 0.588 250 414 -225
H 1.704 -0.020 2.154 -46 -174 47
H 1.171 -0.964 -1.278 30 7 -3
H -0.519 -1.445 -1.463 3 9 -10
H 0.343 -0.589 -3.594 7 -3 -11
H 0.818 0.929 -2.817 5 3 0
H -1.495 1.012 -2.240 -3 3 -7

## CO/C=N/C(=O)CC(=O)OC

Energy above the relaxed shape: 306 meV

20
positions, forces
C -2.516 -1.885 1.675 2577 712 -1578
O -1.952 -0.732 2.370 -576 -98 -873
C -1.532 0.242 1.560 -48 166 1650
N -1.509 0.163 0.307 32 -178 -1024
C -1.079 1.318 -0.365 -385 717 732
O -1.524 2.428 -0.105 596 -964 -618
C -0.034 1.031 -1.432 -1246 979 359
C 1.243 0.596 -0.803 566 1278 2211
O 1.547 0.712 0.380 -844 -371 -1139
O 2.097 0.224 -1.710 976 -1301 -1138
C 3.371 -0.216 -1.215 625 560 296
H -2.810 -2.519 2.450 -475 -1053 944
H -1.662 -2.317 1.040 -1405 343 947
H -3.323 -1.617 1.003 -97 231 127
H -1.212 1.109 2.151 40 -216 -309
H -0.423 0.251 -2.076 75 -52 -275
H 0.090 1.982 -1.982 255 -665 75
H 3.307 -1.027 -0.475 -289 359 -366
H 3.875 0.645 -0.761 -137 -305 76
H 3.956 -0.517 -2.077 -239 -142 -96